Computed acidities of O=C1CC(S)CN1CO (gas phase, 298.15 K, ±2 kJ/mol)

ion formed: atom | deprotonation enthalpy (kJ/mol)
O=C1CC([S-])CN1CO: S | 1423
O=C1[CH-]C(S)CN1CO: C | 1495
O=C1CC(S)CN1C[O-]: O | 1506